**Tautomers, computed (isolated molecules, 298.15 K, ±0.6 kcal/mol)**

tautomer A: tautomer B, ΔH (A to B) (kcal/mol), ΔG (A to B) (kcal/mol), B at equilibrium (%)
- O=NCC1CCCNCC(=[N+]([O-])O)C1: O=[N+]([O-])C1CNCCCC(C=NO)C1, -23.3, -23.0, >99
- [O-][N+](O)=C1CNCCCC(C=NO)C1: O=[N+]([O-])C1CNCCCC(C=NO)C1, -7.8, -7.1, >99
- O=NCC1CCCNCC([N+](=O)[O-])C1: O=[N+]([O-])C1CNCCCC(C=NO)C1, -17.1, -16.5, >99